Bond dissociation enthalpy by substituent, calculated (isolated molecules, 298.15 K, ±0.02 eV)

substituent: molecule | product | bond dissociation enthalpy (eV)
- bromo: O=C(NBr)NCO | O=[C]NCO + [NH]Br | 3.640
- fluoromethyl: O=C(NCO)NCF | O=[C]NCO + [NH]CF | 4.177
- methyl: CNC(=O)NCO | C[NH] + O=[C]NCO | 4.178
- ethyl: CCNC(=O)NCO | CC[NH] + O=[C]NCO | 4.189
- aminomethyl: NCNC(=O)NCO | [NH]CN + O=[C]NCO | 4.199
- hydroxymethyl: O=C(NCO)NCO | O=[C]NCO + [NH]CO | 4.273
- H: NC(=O)NCO | [NH2] + O=[C]NCO | 4.301
- silyl: O=C(N[SiH3])NCO | O=[C]NCO + [NH][SiH3] | 4.577
- trimethylsilyl: C[Si](C)(C)NC(=O)NCO | C[Si](C)(C)[NH] + O=[C]NCO | 4.646

- methylthio: CSCOC(=O)C(O)CO | [CH2]SC + [O]C(=O)C(O)CO | 3.667
- mercapto: O=C(OCS)C(O)CO | [O]C(=O)C(O)CO + [CH2]S | 3.670
- acetyl: CC(=O)COC(=O)C(O)CO | [CH2]C(C)=O + [O]C(=O)C(O)CO | 3.722
- methoxycarbonyl: COC(=O)COC(=O)C(O)CO | [CH2]C(=O)OC + [O]C(=O)C(O)CO | 3.764
- acetamido: CC(=O)NCOC(=O)C(O)CO | [CH2]NC(C)=O + [O]C(=O)C(O)CO | 3.902
- trifluoromethyl: O=C(OCC(F)(F)F)C(O)CO | [O]C(=O)C(O)CO + [CH2]C(F)(F)F | 3.930
- carbamoyl: NC(=O)COC(=O)C(O)CO | [CH2]C(N)=O + [O]C(=O)C(O)CO | 3.951
- acetoxy: CC(=O)OCOC(=O)C(O)CO | [CH2]OC(C)=O + [O]C(=O)C(O)CO | 4.044
- methyl: CCOC(=O)C(O)CO | [CH2]C + [O]C(=O)C(O)CO | 4.051
- aminomethyl: NCCOC(=O)C(O)CO | [CH2]CN + [O]C(=O)C(O)CO | 4.059
- benzyl: O=C(OCCc1ccccc1)C(O)CO | [O]C(=O)C(O)CO + [CH2]Cc1ccccc1 | 4.078
- tert-butyl: CC(C)(C)COC(=O)C(O)CO | [CH2]C(C)(C)C + [O]C(=O)C(O)CO | 4.125

- hydroxy: Nc1nc(=O)[nH]cc1O | NC1=NC(=O)[N]C=C1O + [H] | 4.055
- 2-furyl: Nc1nc(=O)[nH]cc1-c1ccco1 | NC1=NC(=O)[N]C=C1c1ccco1 + [H] | 4.104
- methylthio: CSc1c[nH]c(=O)nc1N | CSC1=C[N]C(=O)N=C1N + [H] | 4.245
- propynyl: CC#Cc1c[nH]c(=O)nc1N | CC#CC1=C[N]C(=O)N=C1N + [H] | 4.249
- bromo: Nc1nc(=O)[nH]cc1Br | NC1=NC(=O)[N]C=C1Br + [H] | 4.321
- isopropyl: CC(C)c1c[nH]c(=O)nc1N | CC(C)C1=C[N]C(=O)N=C1N + [H] | 4.350
- 4-pyridyl: Nc1nc(=O)[nH]cc1-c1ccncc1 | NC1=NC(=O)[N]C=C1c1ccncc1 + [H] | 4.367
- tert-butyl: CC(C)(C)c1c[nH]c(=O)nc1N | CC(C)(C)C1=C[N]C(=O)N=C1N + [H] | 4.370
- propargyl: C#CCc1c[nH]c(=O)nc1N | C#CCC1=C[N]C(=O)N=C1N + [H] | 4.377
- dihydroxyboryl: Nc1nc(=O)[nH]cc1B(O)O | NC1=NC(=O)[N]C=C1B(O)O + [H] | 4.535
- methoxycarbonyl: COC(=O)c1c[nH]c(=O)nc1N | COC(=O)C1=C[N]C(=O)N=C1N + [H] | 4.608
- nitro: Nc1nc(=O)[nH]cc1[N+](=O)[O-] | NC1=NC(=O)[N]C=C1[N+](=O)[O-] + [H] | 4.665